## Electron affinities of radicals, computed (isolated molecules, 298.15 K, machine-learned potential, ±0.019 eV)

radical	anion	electron affinity (eV)
CC(C)[N]C(=O)O	CC(C)[N-]C(=O)O	2.809
CC(C)NC([O])=O	CC(C)NC(=O)[O-]	3.318
FC(F)C1CC2NCSC2(Cl)C[N]1	FC(F)C1CC2NCSC2(Cl)C[N-]1	1.996